**Calculated geometry and vibrations (gas phase, Å, at the energy minimum)**

CC(=O)NN1CC[C@@H](CN)C1, C7H15N3O

Frequencies (harmonic, cm-1): 39, 81, 98, 126, 133, 161, 214, 235, 271, 316, 374, 471, 502, 545, 577, 584, 611, 740, 745, 792, 847, 862, 882, 913, 940, 966, 983, 987, 1037, 1042, 1060, 1077, 1114, 1126, 1156, 1213, 1217, 1232, 1300, 1310, 1324, 1342, 1349, 1363, 1373, 1386, 1414, 1424, 1473, 1482, 1490, 1496, 1500, 1505, 1521, 1667, 1748, 3012, 3048, 3050, 3058, 3062, 3063, 3078, 3113, 3115, 3135, 3140, 3172, 3418, 3519, 3603
Zero-point energy: 606 kJ/mol
Entropy at 298.15 K (vibrations below 60 cm^-1 counted as 60): 441.3 J/(mol K)
Rotational constants (GHz): 1.748, 0.790, 0.642

26
C7H15N3O
H 1.7345 2.2561 -1.1312
H 1.4401 -1.8355 1.1216
C -1.9747 -0.4503 1.5543
C 2.4030 -0.7181 -0.3158
C 1.1649 1.5012 -0.5925
N -0.8977 0.1093 0.9276
H -3.4861 0.5623 0.4044
H 2.6398 -1.6524 -0.8328
C -0.0276 -0.5345 -1.1843
N -0.9322 0.3736 -0.4544
H -4.0641 -0.7279 1.4997
H -0.0938 -1.5325 -0.7543
H 3.3298 -0.1465 -0.2551
H -0.7683 2.4250 -0.0303
H -0.6153 1.9727 -1.7382
H -3.2476 -1.1155 -0.0319
O -1.8591 -0.9165 2.6754
C 1.3984 0.0808 -1.1428
H 0.0115 -0.0706 1.3510
H -0.3806 -0.5870 -2.2139
C -0.3472 1.6964 -0.7167
H 2.6908 -0.9917 1.7021
H 1.7877 0.1367 -2.1609
H 1.4568 1.5389 0.4579
N 1.9205 -0.9484 1.0511
C -3.2834 -0.4258 0.8099

CSc1cc(C2CC2)cc(C(F)(F)F)n1, C10H10F3NS

Frequencies (harmonic, cm-1): 27, 46, 63, 106, 114, 125, 147, 164, 201, 224, 274, 322, 339, 351, 363, 433, 484, 525, 554, 610, 619, 673, 718, 742, 764, 788, 835, 849, 864, 875, 899, 933, 959, 984, 992, 1005, 1054, 1080, 1091, 1132, 1133, 1177, 1200, 1208, 1208, 1221, 1246, 1289, 1356, 1371, 1396, 1460, 1465, 1478, 1480, 1484, 1520, 1599, 1653, 3063, 3148, 3151, 3162, 3168, 3179, 3181, 3220, 3236, 3249
Zero-point energy: 485 kJ/mol
Entropy at 298.15 K (vibrations below 60 cm^-1 counted as 60): 504.4 J/(mol K)
Rotational constants (GHz): 0.580, 0.416, 0.259

25
C10H10F3NS
F -3.6606 -0.2589 1.3994
H -3.1629 1.2864 -2.3009
F -2.4426 -1.5956 2.5685
H 3.3237 -0.4193 -0.5739
H -2.7904 1.1627 -4.0399
C -2.5727 0.7690 -3.0501
C 3.4540 -0.2924 0.4904
C -2.6915 -1.1723 1.3237
C 3.1658 1.0487 1.0801
N -1.6638 -0.1206 -0.5556
H 3.7520 1.3737 1.9251
H 1.4834 0.8642 -1.1916
C 0.8771 -0.0866 0.6473
C 0.6726 0.4305 -0.6210
H -2.7878 -0.2940 -3.0134
H 4.2370 -0.8889 0.9317
H 2.8399 1.8366 0.4175
H -0.1392 -1.0382 2.3057
F -3.1756 -2.2117 0.6397
C -0.2342 -0.6246 1.3135
H 2.2010 -0.5249 2.2960
S -0.8203 1.0644 -2.7881
C 2.1995 -0.0894 1.3071
C -0.6118 0.3919 -1.1807
C -1.4525 -0.6107 0.6696